Bonds broken and formed, calculated (isolated molecules, 298.15 K, bond dissociation enthalpies in kJ/mol, ±2 kJ/mol)

Oc1ccc(S)nn1 + F → Fc1ccc(S)nn1 + O
Broken: C-O in Oc1ccc(S)nn1 483, F-H in F 570
Formed: C-F in Fc1ccc(S)nn1 524, O-H in O 496
ΔH = 1053 - 1020 = 33 kJ/mol

CCC1CC(O)CCC1=O + ClCl → CCC1CC(O)C(Cl)CC1=O + Cl
Broken: C-H in CCC1CC(O)CCC1=O 417, Cl-Cl in ClCl 242
Formed: C-Cl in CCC1CC(O)C(Cl)CC1=O 360, H-Cl in Cl 431
ΔH = 659 - 791 = -132 kJ/mol

O=C(O)CCC[N+](=O)[O-] + BrBr → O=[N+]([O-])CCCBr + O=C(O)Br
Broken: C-C in O=C(O)CCC[N+](=O)[O-] 393, Br-Br in BrBr 192
Formed: C-Br in O=[N+]([O-])CCCBr 296, C-Br in O=C(O)Br 288
ΔH = 585 - 584 = 1 kJ/mol

NCCNCN + Br → NCCNCBr + N
Broken: C-N in NCCNCN 334, Br-H in Br 365
Formed: C-Br in NCCNCBr 289, N-H in N 449
ΔH = 699 - 738 = -39 kJ/mol